Bonds broken and formed, computed (isolated molecules, 298.15 K, bond dissociation enthalpies in kcal/mol, from a machine-learned potential, ±0.6 kcal/mol)

C#Cc1cnc(SC)nc1 + methane, C -> CSc1ncc(C)cn1 + acetylene, C#C
Broken: C-C in C#Cc1cnc(SC)nc1 141.7, C-H in methane, C 104.7
Formed: C-C in CSc1ncc(C)cn1 105.8, C-H in acetylene, C#C 133.2
ΔH = 246.4 - 239.0 = 7.4 kcal/mol

CC(=O)OCC=Cc1cccc(C(=O)O)c1 + chlorine, ClCl -> hydrogen chloride, Cl + CC(=O)OCC=Cc1cc(C(=O)O)ccc1Cl
Broken: H-C in CC(=O)OCC=Cc1cccc(C(=O)O)c1 112.5, Cl-Cl in chlorine, ClCl 57.8
Formed: H-Cl in hydrogen chloride, Cl 103.0, C-Cl in CC(=O)OCC=Cc1cc(C(=O)O)ccc1Cl 95.9
ΔH = 170.3 - 198.9 = -28.6 kcal/mol

CC(=O)Oc1cccc([N+](=O)[O-])n1 + hydrogen sulfide, S -> CC(=O)S + O=[N+]([O-])c1cccc(O)n1
Broken: C-O in CC(=O)Oc1cccc([N+](=O)[O-])n1 82.2, S-H in hydrogen sulfide, S 90.9
Formed: C-S in CC(=O)S 74.1, O-H in O=[N+]([O-])c1cccc(O)n1 99.4
ΔH = 173.1 - 173.5 = -0.4 kcal/mol